## Electron affinities of radicals, calculated (gas phase, 298.15 K, from a machine-learned potential, ±2 kJ/mol)

{"radical": "C=CC[N]C=Cc1ccc(OC)cc1", "anion": "C=CC[N-]C=Cc1ccc(OC)cc1", "electron_affinity_kj_per_mol": 152.2}